# Calculated conformers (isolated molecules, atoms numbered as in the SMILES, hydrogens last, ±0.1 kcal/mol)

## NC(=O)[C@]1(B(O)O)CC[C@H](C=O)[C@@H]1CSc1ncnc2nnsc12

| conformer | shape | relative energy (kcal/mol) |
| --- | --- | --- |
| 1 | H25-N1-C2-O3 163°; N1-C2-C4-B5 43°; C2-C4-B5-O6 -33°; C4-B5-O6-H27 -174°; C4-B5-O7-H28 -14°; hydrogen bond N1-H···O6 2.00 Å; hydrogen bond O7-H···N17 2.28 Å | 0.00 |
| 2 | H25-N1-C2-O3 -156°; N1-C2-C4-B5 38°; C2-C4-B5-O6 5°; C4-B5-O6-H27 3°; C4-B5-O7-H28 -178° | 0.66 |
| 3 | H25-N1-C2-O3 8°; N1-C2-C4-B5 35°; C2-C4-B5-O6 173°; C4-B5-O6-H27 -177°; C4-B5-O7-H28 179°; hydrogen bond N1-H···O7 1.98 Å | 3.00 |

## NC(=O)[C@]1(B(O)O)CC[C@@H](C=O)[C@H]1CSc1ncnc2nnsc12

| conformer | shape | relative energy (kcal/mol) |
| --- | --- | --- |
| 1 | H25-N1-C2-O3 171°; N1-C2-C4-B5 123°; C2-C4-B5-O6 -159°; C4-B5-O6-H27 -16°; C4-B5-O7-H28 2°; hydrogen bond O6-H···O12 2.11 Å; hydrogen bond O7-H···O3 1.87 Å | 0.00 |
| 2 | H25-N1-C2-O3 -13°; N1-C2-C4-B5 -64°; C2-C4-B5-O6 -148°; C4-B5-O6-H27 -179°; C4-B5-O7-H28 -179°; hydrogen bond N1-H···O7 2.18 Å | 1.50 |
| 3 | H25-N1-C2-O3 -174°; N1-C2-C4-B5 59°; C2-C4-B5-O6 59°; C4-B5-O6-H27 -178°; C4-B5-O7-H28 -180° | 3.09 |
| 4 | H25-N1-C2-O3 -7°; N1-C2-C4-B5 -44°; C2-C4-B5-O6 65°; C4-B5-O6-H27 -179°; C4-B5-O7-H28 179°; hydrogen bond N1-H···O6 2.08 Å | 4.42 |
| 5 | H25-N1-C2-O3 11°; N1-C2-C4-B5 -173°; C2-C4-B5-O6 -99°; C4-B5-O6-H27 177°; C4-B5-O7-H28 -174° | 8.33 |

## CC(=O)ONC(=O)O

| conformer | shape | relative energy (kcal/mol) |
| --- | --- | --- |
| 1 | C1-C2-O4-N5 172°; C2-O4-N5-C6 -72°; O4-N5-C6-O7 -16°; N5-C6-O8-H13 177° | 0.00 |
| 2 | C1-C2-O4-N5 -176°; C2-O4-N5-C6 70°; O4-N5-C6-O7 -163°; N5-C6-O8-H13 176° | 1.00 |
| 3 | C1-C2-O4-N5 -176°; C2-O4-N5-C6 92°; O4-N5-C6-O7 -22°; N5-C6-O8-H13 174° | 2.25 |
| 4 | C1-C2-O4-N5 -178°; C2-O4-N5-C6 99°; O4-N5-C6-O7 158°; N5-C6-O8-H13 -175° | 2.82 |
| 5 | C1-C2-O4-N5 -168°; C2-O4-N5-C6 -89°; O4-N5-C6-O7 -133°; N5-C6-O8-H13 15°; hydrogen bond O8-H···O3 1.79 Å | 4.15 |